Vibrations, calculated (gas phase, harmonic)

COCCC(OC)(OC)C(C)(C)C, C10H22O3:

Frequencies (harmonic, cm-1): 52, 64, 84, 113, 128, 148, 163, 204, 216, 227, 241, 247, 248, 254, 273, 281, 313, 324, 342, 355, 380, 423, 432, 476, 504, 567, 644, 738, 790, 840, 942, 952, 955, 965, 980, 1022, 1037, 1053, 1096, 1098, 1121, 1158, 1169, 1180, 1184, 1186, 1196, 1221, 1227, 1236, 1250, 1266, 1276, 1294, 1324, 1360, 1399, 1404, 1429, 1432, 1468, 1478, 1480, 1482, 1493, 1496, 1498, 1499, 1506, 1510, 1513, 1514, 1517, 1523, 1530, 1534, 1538, 2991, 3017, 3022, 3028, 3037, 3040, 3044, 3048, 3056, 3075, 3090, 3102, 3108, 3112, 3121, 3123, 3126, 3129, 3132, 3136, 3137, 3155
Zero-point energy: 831 kJ/mol
Entropy at 298.15 K (vibrations below 60 cm^-1 counted as 60): 526.0 J/(mol K)
Rotational constants (GHz): 1.120, 0.498, 0.456

O=C([C@H]1CCNCCO1)[C@]12COCN[C@H]1NCS2, C11H19N3O3S:

Frequencies (harmonic, cm-1): 29, 54, 66, 108, 118, 151, 160, 176, 203, 224, 245, 269, 285, 319, 353, 361, 376, 415, 445, 456, 487, 530, 539, 552, 581, 631, 650, 703, 739, 762, 770, 791, 806, 846, 864, 873, 899, 927, 958, 959, 966, 987, 1019, 1044, 1048, 1068, 1073, 1093, 1111, 1130, 1144, 1152, 1163, 1169, 1183, 1198, 1200, 1241, 1251, 1262, 1276, 1286, 1300, 1328, 1334, 1342, 1351, 1367, 1377, 1382, 1393, 1404, 1418, 1419, 1434, 1488, 1489, 1494, 1498, 1500, 1507, 1508, 1510, 1514, 1531, 1736, 2954, 2960, 3000, 3023, 3050, 3051, 3060, 3066, 3074, 3091, 3100, 3108, 3121, 3123, 3127, 3142, 3531, 3543, 3546
Zero-point energy: 832 kJ/mol
Entropy at 298.15 K (vibrations below 60 cm^-1 counted as 60): 530.8 J/(mol K)
Rotational constants (GHz): 0.800, 0.247, 0.243

O=C([C@H]1CCNCCO1)[C@]12COCN[C@@H]1NCS2, C11H19N3O3S:

Frequencies (harmonic, cm-1): 29, 48, 83, 110, 124, 142, 146, 169, 186, 236, 263, 310, 317, 327, 340, 356, 382, 421, 439, 451, 482, 518, 529, 538, 548, 594, 634, 671, 702, 730, 771, 807, 841, 888, 894, 903, 922, 924, 943, 966, 993, 1020, 1031, 1042, 1064, 1077, 1085, 1105, 1114, 1126, 1149, 1165, 1170, 1173, 1199, 1201, 1216, 1247, 1256, 1272, 1286, 1290, 1296, 1322, 1329, 1334, 1346, 1366, 1372, 1380, 1404, 1407, 1413, 1418, 1426, 1457, 1478, 1489, 1494, 1503, 1506, 1511, 1515, 1523, 1526, 1758, 2903, 2917, 2969, 2984, 2997, 2998, 3013, 3061, 3068, 3077, 3084, 3096, 3121, 3130, 3156, 3173, 3500, 3522, 3563
Zero-point energy: 831 kJ/mol
Entropy at 298.15 K (vibrations below 60 cm^-1 counted as 60): 528.7 J/(mol K)
Rotational constants (GHz): 0.691, 0.275, 0.256

O=C([C@H]1CCNCCO1)[C@@]12COCN[C@H]1NCS2, C11H19N3O3S:

Frequencies (harmonic, cm-1): 29, 52, 72, 111, 126, 144, 147, 175, 184, 220, 262, 276, 314, 324, 343, 368, 382, 424, 428, 459, 474, 513, 519, 540, 541, 600, 659, 680, 700, 704, 758, 806, 848, 855, 877, 900, 920, 926, 951, 959, 985, 1025, 1033, 1060, 1064, 1072, 1088, 1091, 1109, 1124, 1142, 1155, 1161, 1171, 1209, 1218, 1233, 1234, 1262, 1277, 1282, 1292, 1296, 1317, 1335, 1338, 1356, 1373, 1377, 1380, 1390, 1393, 1409, 1412, 1420, 1474, 1491, 1492, 1496, 1503, 1505, 1512, 1516, 1519, 1528, 1733, 2954, 2988, 2999, 3004, 3008, 3018, 3025, 3053, 3070, 3082, 3082, 3100, 3108, 3148, 3157, 3168, 3522, 3526, 3560
Zero-point energy: 831 kJ/mol
Entropy at 298.15 K (vibrations below 60 cm^-1 counted as 60): 530.8 J/(mol K)
Rotational constants (GHz): 0.702, 0.285, 0.252